Calculated reaction thermochemistry (gas phase, 298.15 K, from a machine-learned potential, ±0.7 kcal/mol)

reaction: heat of reaction (kcal/mol)
- CN(C)C1CCCCCCC1 + ClCl → CN(CCl)C1CCCCCCC1 + Cl: -35.7
- CN(C)C1CCCCCCC1 + ClCl → CN(C)C1CCCC(Cl)CCC1 + Cl: -32.5